Computed reaction energies (gas phase, 298.15 K, machine-learned potential, ±3 kJ/mol):

reaction	type	heat of reaction (kJ/mol)	ΔG (kJ/mol)
CP(C)(=O)CC[N+](=O)[O-] + C (methane) ⇌ CC[N+](=O)[O-] + CP(C)(C)=O (trimethylphosphine oxide)	exchange of groups with methane	3	-6
CP(C)(=O)CC[N+](=O)[O-] + ClCl (chlorine) ⇌ CP(C)(=O)CC(Cl)[N+](=O)[O-] + Cl (hydrogen chloride)	chlorination of a saturated carbon	-102	-99
CP(C)(=O)CC[N+](=O)[O-] + 3 [H][H] (hydrogen) ⇌ CP(C)(=O)CCN + 2 O (water)	reduction of the nitro group with hydrogen	-438	-423
CP(C)(=O)CC[N+](=O)[O-] + ClCl (chlorine) ⇌ CP(=O)(CCl)CC[N+](=O)[O-] + Cl (hydrogen chloride)	chlorination of a saturated carbon	-104	-101
CP(C)(=O)CC[N+](=O)[O-] + C (methane) ⇌ CCP(C)(C)=O + C[N+](=O)[O-] (nitromethane)	exchange of groups with methane	17	3
Cc1ccc(CCCl)cc1 ⇌ C=Cc1ccc(C)cc1 + Cl (hydrogen chloride)	loss of hydrogen chloride	54	11
Cc1ccc(CCCl)cc1 + O[N+](=O)[O-] (nitric acid) ⇌ Cc1ccc(CCCl)c([N+](=O)[O-])c1 + O (water)	nitration of the aromatic ring with nitric acid	-120	-111
Cc1ccc(CCCl)cc1 + C (methane) ⇌ CCc1ccc(C)cc1 + CCl (chloromethane)	exchange of groups with methane	21	16
Cc1ccc(CCCl)cc1 + O[N+](=O)[O-] (nitric acid) ⇌ Cc1ccc(CCCl)cc1[N+](=O)[O-] + O (water)	nitration of the aromatic ring with nitric acid	-119	-108
Cc1ccc(CCCl)cc1 + O (water) ⇌ Cc1ccc(CCO)cc1 + Cl (hydrogen chloride)	exchange of chlorine for hydroxyl	23	26
Cc1ccc(CCCl)cc1 + ClCl (chlorine) ⇌ Cc1ccc(C(Cl)CCl)cc1 + Cl (hydrogen chloride)	chlorination of a saturated carbon	-120	-116
Cc1ccc(CCCl)cc1 + ClCl (chlorine) ⇌ ClCCc1ccc(CCl)cc1 + Cl (hydrogen chloride)	chlorination of a saturated carbon	-114	-109
Cc1ccc(CCCl)cc1 + ClCl (chlorine) ⇌ Cc1ccc(CCCl)cc1Cl + Cl (hydrogen chloride)	chlorination of the aromatic ring	-126	-121